**Isomers, calculated (isolated molecules, 298.15 K)**

**C10H18N2O4 (±0.011 eV)**

isomer	relative enthalpy (eV)
C=C(NO)N1CC[C@H](C(=O)OC)[C@@H](OC)C1	0.035
C=C(NO)N1CC[C@H](C(=O)OC)[C@H](OC)C1	0.000

**C8H14O2 (±0.009 eV)**

isomer	relative enthalpy (eV)
CC[C@H]1CCC(=O)[C@H](O)C1	0.068
CC[C@H]1CCC(=O)[C@@H](O)C1	0.000

**C10H23BN2O3 (±0.011 eV)**

isomer	relative enthalpy (eV)
CO[C@H]1C[C@@](N)(B(O)O)CCN1C(C)(C)C	0.017
CO[C@H]1C[C@](N)(B(O)O)CCN1C(C)(C)C	0.000

**C15H30N4O2 (±0.013 eV)**

isomer	relative enthalpy (eV)
CO[C@H]1CCC[C@H]1N(C)[C@@H]1[C@@H](/C=N\O)[C@H](C)CC[C@@H]1NN	0.204
CO[C@H]1CCC[C@H]1N(C)[C@@H]1[C@H](/C=N\O)[C@@H](C)CC[C@@H]1NN	0.179
CO[C@H]1CCC[C@@H]1N(C)[C@H]1[C@H](/C=N/O)[C@H](C)CC[C@H]1NN	0.057
CO[C@H]1CCC[C@H]1N(C)[C@@H]1[C@H](/C=N/O)[C@H](C)CC[C@H]1NN	0.000

**C11H18O2 (±0.01 eV)**

isomer	relative enthalpy (eV)
CC(=O)[C@H]1CCC[C@H]2CCOC[C@H]21	0.121
CC(=O)[C@H]1CCC[C@@H]2CCOC[C@H]21	0.076
CC(=O)[C@H]1CCC[C@@H]2CCOC[C@@H]21	0.039
CC(=O)[C@H]1CCC[C@H]2CCOC[C@@H]21	0.000

**C16H23NOS (±0.013 eV)**

isomer	relative enthalpy (eV)
ONc1ccccc1CC[C@H]1SCC[C@@H]2CCC[C@@H]21	0.213
ONc1ccccc1CC[C@H]1SCC[C@H]2CCC[C@H]21	0.178
ONc1ccccc1CC[C@H]1SCC[C@@H]2CCC[C@H]21	0.175
ONc1ccccc1CC[C@H]1SCC[C@H]2CCC[C@@H]21	0.000

**C3H3F2N3 (±0.016 eV)**

isomer	relative enthalpy (eV)
[N-]=[N+]=N/C=C/C(F)F	1.724
FC(F)c1cnn[nH]1	0.562
FC(F)n1cnnc1	0.243
FC(F)c1nnc[nH]1	0.000

**C12H11N5O2S2 (±0.04 eV)**

isomer	relative enthalpy (eV)
CSc1c(S(=O)(=O)Nc2ccccc2)ncc2[nH]nnc12	0.276
CSc1c(N)ccnc1S(=O)(=O)c1ccc2nn[nH]c2c1	0.000